## Vibrations of C#CC[C@@H]1C[C@@H]1/C=C\CC#N, C10H11N (calculated, isolated molecules, harmonic)

Frequencies (harmonic, cm-1): 52, 64, 88, 104, 138, 195, 199, 288, 328, 349, 358, 381, 455, 526, 585, 610, 654, 674, 723, 808, 827, 859, 913, 932, 959, 967, 986, 1001, 1035, 1058, 1071, 1137, 1141, 1166, 1228, 1241, 1265, 1271, 1320, 1324, 1360, 1424, 1449, 1462, 1476, 1501, 1699, 2175, 2300, 3044, 3045, 3085, 3107, 3136, 3154, 3156, 3171, 3188, 3233, 3454
Zero-point energy: 112.8 kcal/mol
Entropy at 298.15 K (vibrations below 60 cm^-1 counted as 60): 441.2 J/(mol K)
Rotational constants (GHz): 1.724, 0.809, 0.605